Conformers of N#CC1([C@@H](O)[C@H]2CCCC[C@H]2[N+](=O)[O-])CC1 (computed, isolated molecules, atoms numbered as in the SMILES, hydrogens last, ±0.4 kJ/mol):

{"conformer": "1", "shape": "C2-C3-C4-O5 178°; C3-C4-O5-H18 93°; C3-C4-C6-C7 -174°; C10-C11-N12-O13 109°; C4 on C6 equatorial; N12 on C11 axial; hydrogen bond O5-H···O13 1.87 Å", "energy_above_the_lowest_kj_per_mol": 0.00}
{"conformer": "2", "shape": "C2-C3-C4-O5 -67°; C3-C4-O5-H18 -55°; C3-C4-C6-C7 58°; C10-C11-N12-O13 102°; C4 on C6 equatorial; N12 on C11 axial", "energy_above_the_lowest_kj_per_mol": 0.98}
{"conformer": "3", "shape": "C2-C3-C4-O5 163°; C3-C4-O5-H18 -156°; C3-C4-C6-C7 64°; C10-C11-N12-O13 -147°; C4 on C6 equatorial; N12 on C11 axial; hydrogen bond O5-H···O13 2.03 Å", "energy_above_the_lowest_kj_per_mol": 5.18}
{"conformer": "4", "shape": "C2-C3-C4-O5 -78°; C3-C4-O5-H18 76°; C3-C4-C6-C7 59°; C10-C11-N12-O13 178°; C4 on C6 axial; N12 on C11 equatorial", "energy_above_the_lowest_kj_per_mol": 10.25}
{"conformer": "5", "shape": "C2-C3-C4-O5 -61°; C3-C4-O5-H18 89°; C3-C4-C6-C7 -178°; C10-C11-N12-O13 127°; C4 on C6 equatorial; N12 on C11 axial; hydrogen bond O5-H···O13 1.85 Å", "energy_above_the_lowest_kj_per_mol": 13.41}